Bonds broken and formed, computed (gas phase, 298.15 K, bond dissociation enthalpies in kJ/mol, ±2 kJ/mol)

CCCOc1cccc(SC)c1 + BrBr (bromine) -> CCBr (bromoethane) + CSc1cccc(OCBr)c1
Broken: C-C in CCCOc1cccc(SC)c1 368.3, Br-Br in BrBr (bromine) 192.5
Formed: C-Br in CCBr (bromoethane) 296.5, C-Br in CSc1cccc(OCBr)c1 286.5
ΔH = 560.8 - 583.0 = -22.2 kJ/mol